Calculated enthalpies of isomers (isolated molecules, 298.15 K):

**C15H20S (±0.011 eV)**

isomer: ΔH relative to the lowest isomer listed (eV)
- c1ccc(CS[C@@H]2CC[C@H]3CCC[C@H]32)cc1: 0.000
- c1ccc(CS[C@@H]2CC[C@@H]3CCC[C@@H]32)cc1: 0.047
- c1ccc(CS[C@@H]2CC[C@@H]3CCC[C@H]32)cc1: 0.390
- c1ccc(CS[C@@H]2CC[C@H]3CCC[C@@H]32)cc1: 0.404

**C10H17NOS (±0.01 eV)**

- C=C[C@@H](CC(C)=O)S/C=C/N(C)C: 0.000
- C=C[C@@H](CC(C)=O)S/C=C\N(C)C: 0.106

**C10H9ClO2 (±0.01 eV)**

- O=C(O)/C=C/Cc1ccc(Cl)cc1: 0.000
- O=C(O)/C=C\Cc1ccc(Cl)cc1: 0.063

**C18H24N4O2 (±0.015 eV)**

- CCO[C@@H]1CC[C@H]2c3[nH]ncc3CC[C@@H]2[C@@H](C(=O)c2c[nH]cn2)C1: 0.000
- CCO[C@@H]1CC[C@@H]2c3[nH]ncc3CC[C@H]2[C@H](C(=O)c2c[nH]cn2)C1: 0.018
- CCO[C@@H]1CC[C@@H]2c3[nH]ncc3CC[C@@H]2[C@@H](C(=O)c2c[nH]cn2)C1: 0.045
- CCO[C@@H]1CC[C@@H]2c3[nH]ncc3CC[C@@H]2[C@H](C(=O)c2c[nH]cn2)C1: 0.056

**C5H5FOS (±0.016 eV)**

- Oc1ccc(CF)s1: 0.000
- OCc1ccc(F)s1: 0.174
- FCc1ccc(S)o1: 0.313
- CSc1ccc(F)o1: 0.399
- C=C/C=C(\F)C(=O)S: 0.421
- COc1cscc1F: 0.449
- CSc1cocc1F: 0.667
- C#CCC(=O)SCF: 1.349

**C11H14O (±0.01 eV)**

- CC(=O)[C@H]1C=C[C@H](C2CC2)C=C1: 0.000
- CC(=O)[C@H]1C=C[C@@H](C2CC2)C=C1: 0.004

**C5H6F3NO3S (±0.01 eV)**

- C[S@@](=O)[C@@H]1C(=O)N[C@H]1OC(F)(F)F: 0.000
- C[S@@](=O)[C@H]1C(=O)N[C@@H]1OC(F)(F)F: 0.045
- C[S@@](=O)[C@H]1C(=O)N[C@H]1OC(F)(F)F: 0.100
- C[S@@](=O)[C@@H]1C(=O)N[C@@H]1OC(F)(F)F: 0.156

**C10H19NO4S2 (±0.03 eV)**

- CS(=O)(=O)[C@@]1(S(N)(=O)=O)CC[C@H]2CCCC[C@@H]21: 0.000
- CS(=O)(=O)[C@@H]1C[C@@H](CO)CS[C@H]2NCOC[C@H]21: 1.128